## Calculated electron affinities of radicals (isolated molecules, 298.15 K, ±0.5 kcal/mol)

radical: anion, electron affinity (kcal/mol)
Cc1cccc([N]C(=O)CN(C)C)c1: Cc1cccc([N-]C(=O)CN(C)C)c1, 63.5
Cc1cccc(NC(=O)[CH]N(C)C)c1: Cc1cccc(NC(=O)[CH-]N(C)C)c1, 36.5
C=C(C)C([O])C(O)CBr: C=C(C)C([O-])C(O)CBr, 68.9
C=C(C)C(O)C([O])CBr: C=C(C)C(O)C([O-])CBr, 69.1
C=NC(=O)[CH]C1CC1: C=NC(=O)[CH-]C1CC1, 43.8